Relaxed molecules: calculated positions (Å); atoms in no particular order

{"atoms": ["H", "H", "H", "H", "O", "N", "C", "H", "H", "O", "H", "C", "C", "H", "C", "C", "O", "H", "H", "H"],
 "positions": [[3.483, 0.421, 0.367], [-2.587, -0.238, -2.421], [2.438, 1.399, 1.429], [-0.889, 1.043, 1.39], [0.03, 0.82, 1.623], [-0.108, -0.077, -0.53], [0.353, -0.291, 0.858], [-0.911, 0.031, -2.941], [2.069, 1.27, -0.3], [-2.103, 0.834, 0.014], [-1.324, -1.495, 1.402], [-1.709, 0.393, -2.297], [-0.239, -1.566, 1.419], [0.082, -2.422, 0.829], [-1.334, 0.401, -0.839], [2.465, 0.738, 0.566], [1.728, -0.456, 0.819], [0.439, -0.524, -1.244], [-1.981, 1.404, -2.59], [0.1, -1.685, 2.446]]}

Bonds of each atom but hydrogen, with their lengths:
O5: H4 0.974, C7 1.387
N6: C7 1.478, C15 1.352, H18 1.004
C7: O5 1.387, N6 1.478, C13 1.514, O17 1.385
O10: C15 1.227
C12: H2 1.088, H8 1.087, C15 1.505, H19 1.087
C13: C7 1.514, H11 1.087, H14 1.088, H20 1.088
C15: N6 1.352, O10 1.227, C12 1.505
C16: H1 1.085, H3 1.087, H9 1.091, O17 1.426
O17: C7 1.385, C16 1.426

Double bond: O10=C15

SMILES: CO[C@@](C)(O)NC(C)=O

Atoms in the order of the SMILES: C16, O17, C7, C13, O5, N6, C15, C12, O10


{"atoms": ["H", "H", "C", "H", "H", "C", "C", "H", "C", "H", "O", "C", "O", "H", "N", "C", "C", "H", "C", "C", "H", "O", "C", "H", "C", "C", "H", "O", "C"],
 "positions": [[-1.26, -0.613, -2.416], [0.706, -2.16, -2.678], [-0.736, 1.285, 3.279], [1.305, 0.339, -1.047], [-0.683, -1.84, -0.32], [0.606, -0.45, -1.335], [-1.452, -0.176, 1.509], [-2.789, 0.795, 2.885], [0.89, 0.265, 1.828], [-0.807, 1.932, -4.721], [-1.165, 1.457, -3.96], [0.595, 1.089, 2.901], [1.021, 1.062, -3.673], [-1.121, 0.838, -1.451], [-1.305, 2.83, 5.281], [-0.129, -0.373, 1.118], [-1.049, 2.139, 4.388], [1.923, 0.103, 1.552], [-0.117, 0.925, -3.308], [0.185, -1.217, -0.079], [-2.248, -0.677, 0.975], [1.991, -2.337, -1.073], [1.35, -2.184, 0.109], [1.384, 1.578, 3.453], [-1.763, 0.647, 2.583], [1.376, -1.529, -2.09], [2.161, -1.136, -2.727], [1.687, -2.747, 1.107], [-0.555, 0.157, -2.091]]}

Bonds of each atom but hydrogen, with their lengths:
C3: C12 1.397, C17 1.434, C25 1.395
C6: H4 1.093, C20 1.531, C26 1.526, C29 1.513
C7: C16 1.394, H21 1.082, C25 1.388
C9: C12 1.385, C16 1.396, H18 1.081
O11: H10 0.966, C19 1.344
C12: C3 1.397, C9 1.385, H24 1.080
O13: C19 1.203
N15: C17 1.158
C16: C7 1.394, C9 1.396, C20 1.498
C17: C3 1.434, N15 1.158
C19: O11 1.344, O13 1.203, C29 1.504
C20: H5 1.095, C6 1.531, C16 1.498, C23 1.526
O22: C23 1.353, C26 1.437
C23: C20 1.526, O22 1.353, O28 1.194
C25: C3 1.395, C7 1.388, H8 1.080
C26: H2 1.092, C6 1.526, O22 1.437, H27 1.085
O28: C23 1.194
C29: H1 1.093, C6 1.513, H14 1.093, C19 1.504

Double bonds: O13=C19, C23=O28
Triple bond: N15#C17
Aromatic bonds: C3:C12, C3:C25, C7:C16, C7:C25, C9:C12, C9:C16

SMILES: N#Cc1ccc([C@@H]2C(=O)OC[C@H]2CC(=O)O)cc1

Atoms in the order of the SMILES: N15, C17, C3, C12, C9, C16, C20, C23, O28, O22, C26, C6, C29, C19, O13, O11, C7, C25